Computed reaction energies (gas phase, 298.15 K, machine-learned potential, ±0.03 eV)

reaction: heat of reaction (eV); ΔG (eV)
CC(C)C1CCCCC1S(C)(=O)=O + methane, C -> CC1CCCCC1S(C)(=O)=O + propane, CCC: 0.107; 0.008
CC(C)C1CCCCC1[N+](=O)[O-] + 3 hydrogen, [H][H] -> CC(C)C1CCCCC1N + 2 water, O: -4.373; -4.221
CC(C)C1CCCCC1c1ccccc1 + chlorine, ClCl -> CC(C)C1CCCCC1c1ccccc1Cl + hydrogen chloride, Cl: -1.279; -1.242
CC1CCCCC1Br -> CC1C=CCCC1 + hydrogen bromide, Br: 0.812; 0.331
CC1CCCCC1C#N + chlorine, ClCl -> CC1CCCC(Cl)C1C#N + hydrogen chloride, Cl: -1.303; -1.274
CC1CCCCC1C(=O)O + methylamine, CN -> CNC(=O)C1CCCCC1C + water, O: -0.289; -0.266
CC1CCCCC1C(F)(F)F + chlorine, ClCl -> CC1C(Cl)CCCC1C(F)(F)F + hydrogen chloride, Cl: -1.363; -1.326
CC1CCCCC1CN + methane, C -> CC1CCCCC1C + methylamine, CN: 0.164; 0.089